Computed reaction enthalpies from bond strengths (gas phase, 298.15 K, bond dissociation enthalpies in kJ/mol, ±2 kJ/mol)

COc1ccc(C(C)Br)cc1 + O (water) → COc1ccc(C(C)O)cc1 + Br (hydrogen bromide)
Broken: C-Br in COc1ccc(C(C)Br)cc1 246.4, O-H in O (water) 496.4
Formed: C-O in COc1ccc(C(C)O)cc1 349.8, Br-H in Br (hydrogen bromide) 364.7
ΔH = 742.8 - 714.5 = 28.3 kJ/mol

COc1ccc(CC(Br)CCO)cc1 + O (water) → COO (methyl hydroperoxide) + OCCC(Br)Cc1ccccc1
Broken: O-C in COc1ccc(CC(Br)CCO)cc1 426.1, O-H in O (water) 496.4
Formed: O-O in COO (methyl hydroperoxide) 184.3, C-H in OCCC(Br)Cc1ccccc1 472.5
ΔH = 922.5 - 656.8 = 265.7 kJ/mol

CP(C)C(Br)CF + C (methane) → CC(Br)P(C)C + CF (fluoromethane)
Broken: C-C in CP(C)C(Br)CF 359.8, C-H in C (methane) 438.0
Formed: C-C in CC(Br)P(C)C 358.6, C-H in CF (fluoromethane) 422.7
ΔH = 797.8 - 781.3 = 16.5 kJ/mol